# Calculated electron affinities of radicals (gas phase, 298.15 K, ±0.5 kcal/mol)

radical: anion; electron affinity (kcal/mol)
[O]c1cccc(NCC2CC2)c1: [O-]c1cccc(NCC2CC2)c1; 49.2
Oc1cccc([N]CC2CC2)c1: Oc1cccc([N-]CC2CC2)c1; 42.2
[O]c1cccc(NCCl)c1: [O-]c1cccc(NCCl)c1; 56.2
[S]CNc1cccc(C2CC2)c1: [S-]CNc1cccc(C2CC2)c1; 57.1
SC[N]c1cccc(C2CC2)c1: SC[N-]c1cccc(C2CC2)c1; 46.5
[S]CNc1cccc(Cc2ccccc2)c1: [S-]CNc1cccc(Cc2ccccc2)c1; 57.4
SC[N]c1cccc(Cc2ccccc2)c1: SC[N-]c1cccc(Cc2ccccc2)c1; 48.4
[S]CNc1cccc(Cl)c1: [S-]CNc1cccc(Cl)c1; 60.6
SC[N]c1cccc(Cl)c1: SC[N-]c1cccc(Cl)c1; 53.2
[S]CNc1ccccc1: [S-]CNc1ccccc1; 57.0
SC[N]c1ccccc1: SC[N-]c1ccccc1; 46.7